**Geometry and vibrations (calculated, gas phase, Å, at the energy minimum)**

c1nc2c([nH]1)[C@@H]1NCSCC[C@H]21, C8H11N3S:

Harmonic vibrations (cm^-1): 59, 96, 148, 197, 206, 282, 312, 342, 428, 480, 493, 523, 546, 608, 645, 668, 714, 725, 734, 782, 819, 833, 909, 942, 946, 970, 987, 1036, 1066, 1080, 1139, 1152, 1172, 1202, 1220, 1234, 1253, 1273, 1308, 1319, 1334, 1341, 1375, 1388, 1408, 1429, 1459, 1467, 1472, 1488, 1491, 1616, 2999, 3026, 3048, 3051, 3078, 3084, 3103, 3110, 3253, 3574, 3674
Zero-point energy: 497.1 kJ/mol
Entropy at 298.15 K (vibrations below 60 cm^-1 counted as 60): 412.5 J/(mol K)
Rotational constants (GHz): 1.571, 0.635, 0.572

23
c1nc2c([nH]1)[C@@H]1NCSCC[C@H]21 C8H11N3S
C 0.493 3.121 0.027
N 1.334 2.316 -0.595
C 0.615 1.145 -0.659
C -0.611 1.245 -0.113
N -0.728 2.548 0.315
C -1.116 -0.071 -0.739
N -1.666 -1.136 0.051
C -1.153 -1.288 1.395
S 0.245 -2.421 1.547
C 1.508 -1.524 0.619
C 1.245 -1.391 -0.877
C 0.380 -0.212 -1.298
H 0.715 4.132 0.324
H -1.465 2.991 0.830
H -1.797 0.105 -1.571
H -2.674 -1.100 0.052
H -0.859 -0.326 1.828
H -1.926 -1.726 2.024
H 1.671 -0.547 1.077
H 2.410 -2.113 0.783
H 2.209 -1.263 -1.379
H 0.806 -2.317 -1.252
H 0.363 -0.168 -2.389

c1nc2c([nH]1)[C@@H]1SCCC[C@H]1C2, C9H12N2S:

Harmonic vibrations (cm^-1): 86, 133, 174, 212, 256, 305, 324, 342, 413, 440, 471, 508, 560, 647, 673, 681, 739, 766, 814, 821, 848, 883, 901, 924, 965, 983, 1052, 1055, 1060, 1095, 1115, 1134, 1150, 1163, 1217, 1235, 1255, 1262, 1278, 1297, 1320, 1339, 1353, 1380, 1382, 1386, 1406, 1468, 1470, 1484, 1496, 1500, 1525, 1612, 2980, 3018, 3024, 3031, 3035, 3036, 3072, 3082, 3099, 3110, 3260, 3676
Zero-point energy: 531.0 kJ/mol
Entropy at 298.15 K (vibrations below 60 cm^-1 counted as 60): 402.5 J/(mol K)
Rotational constants (GHz): 1.807, 0.616, 0.476

24
c1nc2c([nH]1)[C@@H]1SCCC[C@H]1C2 C9H12N2S
C 2.530 1.521 -2.418
N 1.632 0.750 -2.995
C 0.851 0.317 -1.953
C 1.278 0.827 -0.767
N 2.350 1.626 -1.063
C 0.327 0.552 0.338
S 0.952 0.198 1.994
C -0.695 -0.142 2.679
C -1.452 -1.244 1.943
C -1.709 -0.941 0.464
C -0.402 -0.680 -0.258
C -0.421 -0.462 -1.792
H 3.343 2.015 -2.920
H 2.936 2.132 -0.425
H -0.377 1.386 0.446
H -0.531 -0.416 3.720
H -1.265 0.790 2.666
H -0.882 -2.173 2.022
H -2.403 -1.404 2.456
H -2.234 -1.783 0.008
H -2.364 -0.069 0.369
H 0.268 -1.525 -0.074
H -1.287 0.130 -2.101
H -0.446 -1.404 -2.337

c1nc2c([nH]1)C[C@@H]1SCCC[C@@H]1CC2, C11H16N2S:

Harmonic vibrations (cm^-1): 43, 110, 153, 162, 227, 242, 286, 287, 318, 341, 371, 396, 406, 478, 508, 524, 586, 639, 669, 687, 714, 729, 780, 813, 822, 855, 870, 887, 931, 942, 959, 976, 991, 1022, 1073, 1087, 1107, 1120, 1124, 1139, 1151, 1189, 1216, 1222, 1248, 1260, 1262, 1284, 1292, 1320, 1330, 1337, 1364, 1373, 1383, 1390, 1401, 1412, 1418, 1474, 1480, 1482, 1488, 1490, 1495, 1505, 1525, 1643, 3010, 3021, 3025, 3028, 3031, 3035, 3043, 3047, 3064, 3066, 3077, 3080, 3094, 3104, 3261, 3668
Zero-point energy: 684.7 kJ/mol
Entropy at 298.15 K (vibrations below 60 cm^-1 counted as 60): 441.7 J/(mol K)
Rotational constants (GHz): 1.244, 0.428, 0.360

30
c1nc2c([nH]1)C[C@@H]1SCCC[C@@H]1CC2 C11H16N2S
C -2.598 -0.241 3.075
N -2.951 0.486 2.043
C -1.904 0.386 1.147
C -0.916 -0.415 1.654
N -1.378 -0.808 2.893
C 0.426 -0.819 1.143
C 0.448 -1.233 -0.332
S 2.100 -1.875 -0.758
C 3.016 -0.315 -0.806
C 2.381 0.713 -1.730
C 0.947 1.053 -1.333
C 0.030 -0.170 -1.362
C -1.456 0.213 -1.331
C -1.937 1.082 -0.172
H -3.182 -0.398 3.965
H -0.899 -1.414 3.534
H 1.146 -0.014 1.309
H 0.788 -1.669 1.723
H -0.206 -2.100 -0.453
H 3.117 0.084 0.205
H 4.013 -0.586 -1.150
H 2.388 0.325 -2.750
H 2.991 1.619 -1.720
H 0.550 1.803 -2.021
H 0.939 1.514 -0.341
H 0.185 -0.653 -2.332
H -1.660 0.748 -2.262
H -2.057 -0.701 -1.357
H -2.969 1.380 -0.353
H -1.353 2.005 -0.131

c1nc2c([nH]1)CC[C@@H]1CCS[C@H]21, C9H12N2S:

Harmonic vibrations (cm^-1): 74, 121, 154, 209, 253, 290, 344, 366, 383, 488, 499, 541, 619, 647, 674, 687, 706, 765, 808, 822, 843, 882, 911, 951, 959, 967, 1015, 1047, 1062, 1082, 1103, 1142, 1162, 1182, 1197, 1227, 1239, 1254, 1278, 1296, 1313, 1332, 1347, 1354, 1384, 1403, 1407, 1478, 1484, 1489, 1500, 1508, 1530, 1650, 3017, 3026, 3040, 3045, 3063, 3065, 3070, 3091, 3092, 3122, 3261, 3674
Zero-point energy: 532.3 kJ/mol
Entropy at 298.15 K (vibrations below 60 cm^-1 counted as 60): 403.7 J/(mol K)
Rotational constants (GHz): 1.628, 0.697, 0.544

24
c1nc2c([nH]1)CC[C@@H]1CCS[C@H]21 C9H12N2S
C -3.154 1.297 0.735
N -2.297 1.679 -0.179
C -1.277 0.753 -0.111
C -1.531 -0.186 0.845
N -2.743 0.170 1.385
C -0.667 -1.344 1.197
C 0.728 -1.064 0.631
C 0.687 -0.595 -0.827
C 2.083 -0.326 -1.378
C 2.591 0.954 -0.719
S 1.142 2.048 -0.543
C -0.072 0.732 -0.976
H -4.082 1.789 0.972
H -3.233 -0.301 2.123
H -0.610 -1.484 2.279
H -1.069 -2.270 0.775
H 1.346 -1.961 0.701
H 1.199 -0.289 1.239
H 0.179 -1.356 -1.427
H 2.761 -1.161 -1.191
H 2.020 -0.178 -2.457
H 3.346 1.452 -1.322
H 3.012 0.754 0.265
H -0.359 0.885 -2.016

c1nc2c([nH]1)CC[C@@H]1NCC[C@@H]1C2, C10H15N3:

Harmonic vibrations (cm^-1): 34, 99, 164, 224, 258, 281, 297, 316, 336, 392, 496, 508, 515, 589, 627, 657, 664, 701, 758, 783, 816, 848, 885, 913, 935, 952, 961, 967, 997, 1061, 1062, 1083, 1101, 1108, 1131, 1138, 1184, 1204, 1207, 1216, 1238, 1250, 1262, 1275, 1300, 1312, 1337, 1340, 1348, 1371, 1389, 1399, 1412, 1416, 1449, 1480, 1485, 1494, 1497, 1504, 1524, 1526, 1645, 2915, 2955, 3007, 3026, 3035, 3051, 3055, 3057, 3086, 3093, 3095, 3115, 3259, 3528, 3672
Zero-point energy: 650.0 kJ/mol
Entropy at 298.15 K (vibrations below 60 cm^-1 counted as 60): 416.0 J/(mol K)
Rotational constants (GHz): 1.890, 0.552, 0.451

28
c1nc2c([nH]1)CC[C@@H]1NCC[C@@H]1C2 C10H15N3
C 1.049 3.283 -1.737
N 0.428 3.124 -0.595
C 0.141 1.774 -0.516
C 0.603 1.124 -1.630
N 1.183 2.106 -2.404
C 0.534 -0.308 -2.039
C -0.475 -1.086 -1.200
C -0.037 -1.330 0.236
N -1.031 -2.152 0.929
C -0.679 -2.067 2.341
C -0.487 -0.567 2.513
C 0.120 -0.098 1.172
C -0.540 1.186 0.676
H 1.420 4.214 -2.129
H 1.620 1.975 -3.297
H 0.246 -0.369 -3.091
H 1.519 -0.780 -1.959
H -0.639 -2.061 -1.664
H -1.437 -0.573 -1.203
H 0.938 -1.843 0.206
H -1.024 -3.104 0.588
H 0.256 -2.598 2.574
H -1.471 -2.474 2.967
H 0.142 -0.314 3.365
H -1.459 -0.094 2.656
H 1.184 0.107 1.294
H -0.505 1.933 1.471
H -1.599 0.995 0.476

c1nc2c([nH]1)CC[C@@H]2OCc1nncs1, C9H10N4OS:

Harmonic vibrations (cm^-1): 40, 71, 75, 107, 128, 196, 229, 247, 324, 338, 398, 463, 505, 516, 530, 620, 626, 650, 658, 673, 705, 727, 768, 794, 827, 830, 861, 914, 919, 928, 969, 1003, 1018, 1048, 1058, 1084, 1105, 1125, 1184, 1219, 1229, 1250, 1259, 1261, 1294, 1305, 1326, 1373, 1386, 1388, 1408, 1444, 1469, 1482, 1491, 1503, 1511, 1536, 1641, 3040, 3051, 3070, 3085, 3105, 3106, 3123, 3243, 3260, 3678
Zero-point energy: 507.2 kJ/mol
Entropy at 298.15 K (vibrations below 60 cm^-1 counted as 60): 457.8 J/(mol K)
Rotational constants (GHz): 0.941, 0.555, 0.444

25
c1nc2c([nH]1)CC[C@@H]2OCc1nncs1 C9H10N4OS
C 0.843 2.051 1.015
N 0.123 1.995 -0.081
C -0.745 0.953 0.157
C -0.546 0.403 1.381
N 0.477 1.110 1.944
C -1.388 -0.785 1.679
C -2.342 -0.754 0.446
C -1.737 0.180 -0.644
O -1.175 -0.539 -1.751
C -0.092 -1.384 -1.432
C 1.219 -0.661 -1.326
N 2.009 -0.767 -0.297
N 3.151 -0.019 -0.428
C 3.177 0.622 -1.559
S 1.813 0.375 -2.564
H 1.639 2.750 1.206
H 0.938 0.938 2.818
H -0.794 -1.700 1.724
H -1.945 -0.708 2.613
H -3.303 -0.343 0.752
H -2.527 -1.744 0.034
H -2.505 0.788 -1.116
H -0.240 -1.923 -0.494
H -0.040 -2.113 -2.240
H 3.990 1.274 -1.837